## Bond dissociation enthalpies of C#CCC(=O)CC(=O)O, calculated (isolated molecules, 298.15 K, ±0.5 kcal/mol)

| bond | radicals formed | bond dissociation enthalpy (kcal/mol) |
| --- | --- | --- |
| C-H | [C]#CCC(=O)CC(=O)O + hydrogen atom ([H]) | 133.7 |
| C-C | [C]#C + [CH2]C(=O)CC(=O)O | 118.7 |
| O-H | C#CCC(=O)CC([O])=O + hydrogen atom ([H]) | 110.9 |
| C-O | C#CCC(=O)C[C]=O + hydroxyl radical ([OH]) | 109.3 |
| C-H | C#CCC(=O)[CH]C(=O)O + hydrogen atom ([H]) | 92.3 |
| C-C | C#CCC([CH2])=O + O=[C]O | 85.3 |
| C-H | C#C[CH]C(=O)CC(=O)O + hydrogen atom ([H]) | 84.8 |
| C-C | C#CC[C]=O + [CH2]C(=O)O | 80.0 |
| C-C | C#C[CH2] + O=[C]CC(=O)O | 73.4 |